Deprotonation enthalpies, computed (gas phase, 298.15 K, ±0.02 eV)

Oc1ncccc1Br:

| ion formed | atom | deprotonation enthalpy (eV) |
| --- | --- | --- |
| [O-]c1ncccc1Br | O | 14.714 |

Oc1ncccc1C(F)(F)F:

| ion formed | atom | deprotonation enthalpy (eV) |
| --- | --- | --- |
| [O-]c1ncccc1C(F)(F)F | O | 14.580 |

Sc1cccnc1S:

| ion formed | atom | deprotonation enthalpy (eV) |
| --- | --- | --- |
| [S-]c1cccnc1S | S | 14.171 |
| [S-]c1ncccc1S | S | 14.291 |

Sc1ncccc1-c1ccccc1:

| ion formed | atom | deprotonation enthalpy (eV) |
| --- | --- | --- |
| [S-]c1ncccc1-c1ccccc1 | S | 14.684 |

Sc1ncccc1Cc1ccccc1:

| ion formed | atom | deprotonation enthalpy (eV) |
| --- | --- | --- |
| [S-]c1ncccc1Cc1ccccc1 | S | 14.608 |

C#Cc1cnc(-c2ccccc2)nc1:

| ion formed | atom | deprotonation enthalpy (eV) |
| --- | --- | --- |
| [C-]#Cc1cnc(-c2ccccc2)nc1 | C | 15.647 |